## Bond dissociation enthalpy by substituent, computed (gas phase, 298.15 K, machine-learned potential, ±1.8 kJ/mol)

substituent: molecule | product | bond dissociation enthalpy (kJ/mol)
cyclobutyl: CC(Br)C1CCC1 | C[C](Br)C1CCC1 + [H] | 407
isopropyl: CC(C)C(C)Br | C[C](Br)C(C)C + [H] | 406
propynyl: CC#CC(C)Br | CC#C[C](C)Br + [H] | 363
4-pyridyl: CC(Br)c1ccncc1 | C[C](Br)c1ccncc1 + [H] | 366
methylthio: CSC(C)Br | CS[C](C)Br + [H] | 386
4-(trifluoromethyl)phenyl: CC(Br)c1ccc(C(F)(F)F)cc1 | C[C](Br)c1ccc(C(F)(F)F)cc1 + [H] | 366
formyl: CC(Br)C=O | C[C](Br)C=O + [H] | 363
2-hydroxyethyl: CC(Br)CCO | C[C](Br)CCO + [H] | 408
allyl: C=CCC(C)Br | C=CC[C](C)Br + [H] | 407
acetoxy: CC(=O)OC(C)Br | C[C](Br)OC(C)=O + [H] | 418
methyl: CC(C)Br | C[C](C)Br + [H] | 407
trimethylsilyl: CC(Br)[Si](C)(C)C | C[C](Br)[Si](C)(C)C + [H] | 390
acetamido: CC(=O)NC(C)Br | C[C](Br)NC(C)=O + [H] | 405
methylsulfonyl: CC(Br)S(C)(=O)=O | C[C](Br)S(C)(=O)=O + [H] | 406
amino: CC(N)Br | C[C](N)Br + [H] | 402
4-nitrophenyl: CC(Br)c1ccc([N+](=O)[O-])cc1 | C[C](Br)c1ccc([N+](=O)[O-])cc1 + [H] | 362
acetyl: CC(=O)C(C)Br | C[C](Br)C(C)=O + [H] | 369
hydroxy: CC(O)Br | C[C](O)Br + [H] | 397
silyl: CC([SiH3])Br | C[C]([SiH3])Br + [H] | 390
4-methoxyphenyl: COc1ccc(C(C)Br)cc1 | COc1ccc([C](C)Br)cc1 + [H] | 367

methylthio: CSC(C)(C)CF | [CH2]C(C)(CF)SC + [H] | 423
phenyl: CC(C)(CF)c1ccccc1 | [CH2]C(C)(CF)c1ccccc1 + [H] | 427
benzyl: CC(C)(CF)Cc1ccccc1 | [CH2]C(C)(CF)Cc1ccccc1 + [H] | 429
nitro: CC(C)(CF)[N+](=O)[O-] | [CH2]C(C)(CF)[N+](=O)[O-] + [H] | 431
cyclopropyl: CC(C)(CF)C1CC1 | [CH2]C(C)(CF)C1CC1 + [H] | 428
mercapto: CC(C)(S)CF | [CH2]C(C)(S)CF + [H] | 424
trifluoromethyl: CC(C)(CF)C(F)(F)F | [CH2]C(C)(CF)C(F)(F)F + [H] | 434
bromo: CC(C)(Br)CF | [CH2]C(C)(Br)CF + [H] | 420
dimethylamino: CN(C)C(C)(C)CF | [CH2]C(C)(CF)N(C)C + [H] | 428
H: CC(C)CF | [CH2]C(C)CF + [H] | 425
formyl: CC(C)(C=O)CF | [CH2]C(C)(C=O)CF + [H] | 427
carbamoyl: CC(C)(CF)C(N)=O | [CH2]C(C)(CF)C(N)=O + [H] | 429
acetamido: CC(=O)NC(C)(C)CF | [CH2]C(C)(CF)NC(C)=O + [H] | 431
isopropyl: CC(C)C(C)(C)CF | [CH2]C(C)(CF)C(C)C + [H] | 423
carboxy: CC(C)(CF)C(=O)O | [CH2]C(C)(CF)C(=O)O + [H] | 430
fluoro: CC(C)(F)CF | [CH2]C(C)(F)CF + [H] | 434
methyl: CC(C)(C)CF | [CH2]C(C)(C)CF + [H] | 429
methoxy: COC(C)(C)CF | [CH2]C(C)(CF)OC + [H] | 429
methoxycarbonyl: COC(=O)C(C)(C)CF | [CH2]C(C)(CF)C(=O)OC + [H] | 430
chloro: CC(C)(Cl)CF | [CH2]C(C)(Cl)CF + [H] | 428

aminomethyl: NCCCCCC1CC1 | NCC[CH]CCC1CC1 + [H] | 413
hydroxy: OCCCCC1CC1 | OC[CH]CCC1CC1 + [H] | 415
chloro: ClCCCCC1CC1 | ClC[CH]CCC1CC1 + [H] | 410
amino: NCCCCC1CC1 | NC[CH]CCC1CC1 + [H] | 415
vinyl: C=CCCCCC1CC1 | C=CC[CH]CCC1CC1 + [H] | 415
nitro: O=[N+]([O-])CCCCC1CC1 | O=[N+]([O-])C[CH]CCC1CC1 + [H] | 416
bromo: BrCCCCC1CC1 | BrC[CH]CCC1CC1 + [H] | 401
cyano: N#CCCCCC1CC1 | N#CC[CH]CCC1CC1 + [H] | 418
methylthio: CSCCCCC1CC1 | CSC[CH]CCC1CC1 + [H] | 408
benzyl: c1ccc(CCCCCC2CC2)cc1 | [CH](CCc1ccccc1)CCC1CC1 + [H] | 409
formyl: O=CCCCCC1CC1 | O=CC[CH]CCC1CC1 + [H] | 416
methyl: CCCCCC1CC1 | CC[CH]CCC1CC1 + [H] | 414
acetyl: CC(=O)CCCCC1CC1 | CC(=O)C[CH]CCC1CC1 + [H] | 415
ethynyl: C#CCCCCC1CC1 | C#CC[CH]CCC1CC1 + [H] | 418
methoxycarbonyl: COC(=O)CCCCC1CC1 | COC(=O)C[CH]CCC1CC1 + [H] | 418
mercapto: SCCCCC1CC1 | SC[CH]CCC1CC1 + [H] | 408
tert-butyl: CC(C)(C)CCCCC1CC1 | CC(C)(C)C[CH]CCC1CC1 + [H] | 413
methoxy: COCCCCC1CC1 | COC[CH]CCC1CC1 + [H] | 418
dimethylamino: CN(C)CCCCC1CC1 | CN(C)C[CH]CCC1CC1 + [H] | 411
fluoro: FCCCCC1CC1 | FC[CH]CCC1CC1 + [H] | 417